Reaction energies, computed (gas phase, 298.15 K, ±0.6 kcal/mol):

reaction,type,ΔH (kcal/mol),Gibbs energy of reaction (kcal/mol)
CC(C)C(C)CN(C)C + C → CC + CC(C)CCN(C)C,exchange of groups with methane,2.8,1.8
CC(C)C(C)CN(C)C + ClCl → CC(C)C(C)CN(C)CCl + Cl,chlorination of a saturated carbon,-34.8,-34.2
CC(C)C(C)CN(C)C + ClCl → CC(C)C(C)(Cl)CN(C)C + Cl,chlorination of a saturated carbon,-31.7,-30.6
CCc1cc(S)on1 + ClCl → CCc1noc(S)c1Cl + Cl,chlorination of the aromatic ring,-26.1,-24.9
CCc1cc(S)on1 + ClCl → CC(Cl)c1cc(S)on1 + Cl,chlorination of a saturated carbon,-28.7,-27.9
CCc1cc(S)on1 + ClCl → Sc1cc(CCCl)no1 + Cl,chlorination of a saturated carbon,-28.0,-27.2
CCc1cc(S)on1 + O[N+](=O)[O-] → CCc1noc(S)c1[N+](=O)[O-] + O,nitration of the aromatic ring with nitric acid,-28.0,-24.9